# Conformers (computed, gas phase, atoms numbered as in the SMILES, hydrogens last, ±0.4 kJ/mol)

## N#Cc1ccc([C@@H]2CC[C@H](CN)C2)cc1

{"conformer": "1", "shape": "C5-C6-C7-C8 -128°; C9-C10-C11-N12 179°; C10-C11-N12-H26 70°", "relative_energy_kj_per_mol": 0.0}
{"conformer": "2", "shape": "C5-C6-C7-C8 51°; C9-C10-C11-N12 65°; C10-C11-N12-H26 -68°", "relative_energy_kj_per_mol": 0.3}
{"conformer": "3", "shape": "C5-C6-C7-C8 60°; C9-C10-C11-N12 62°; C10-C11-N12-H26 -58°", "relative_energy_kj_per_mol": 0.9}
{"conformer": "4", "shape": "C5-C6-C7-C8 51°; C9-C10-C11-N12 62°; C10-C11-N12-H26 67°", "relative_energy_kj_per_mol": 1.3}
{"conformer": "5", "shape": "C5-C6-C7-C8 136°; C9-C10-C11-N12 177°; C10-C11-N12-H26 -174°", "relative_energy_kj_per_mol": 2.6}

## N#Cc1ccc([C@@H]2CC[C@@H](CO)C2)cc1

{"conformer": "1", "shape": "C5-C6-C7-C8 -180°; C9-C10-C11-O12 64°; C10-C11-O12-H26 -178°", "relative_energy_kj_per_mol": 0.0}
{"conformer": "2", "shape": "C5-C6-C7-C8 67°; C9-C10-C11-O12 -63°; C10-C11-O12-H26 -178°", "relative_energy_kj_per_mol": 1.1}
{"conformer": "3", "shape": "C5-C6-C7-C8 72°; C9-C10-C11-O12 180°; C10-C11-O12-H26 180°", "relative_energy_kj_per_mol": 1.3}
{"conformer": "4", "shape": "C5-C6-C7-C8 69°; C9-C10-C11-O12 -178°; C10-C11-O12-H26 -65°", "relative_energy_kj_per_mol": 2.3}
{"conformer": "5", "shape": "C5-C6-C7-C8 170°; C9-C10-C11-O12 -61°; C10-C11-O12-H26 -179°", "relative_energy_kj_per_mol": 3.6}

## N#Cc1ccc([C@@H]2CC[C@@H](S)C2)cc1

{"conformer": "1", "shape": "C5-C6-C7-C8 -130°; C9-C10-S11-H23 -59°", "relative_energy_kj_per_mol": 0.0}
{"conformer": "2", "shape": "C5-C6-C7-C8 60°; C9-C10-S11-H23 175°", "relative_energy_kj_per_mol": 0.1}
{"conformer": "3", "shape": "C5-C6-C7-C8 -111°; C9-C10-S11-H23 60°", "relative_energy_kj_per_mol": 1.3}
{"conformer": "4", "shape": "C5-C6-C7-C8 67°; C9-C10-S11-H23 180°", "relative_energy_kj_per_mol": 1.6}
{"conformer": "5", "shape": "C5-C6-C7-C8 51°; C9-C10-S11-H23 57°", "relative_energy_kj_per_mol": 2.1}